## Computed reaction thermochemistry (gas phase, 298.15 K, machine-learned potential, ±3 kJ/mol)

reaction: type, heat of reaction (kJ/mol)
CC(C)COC(=O)CN=[N+]=[N-] + ClCl (chlorine) = CC(C)C(Cl)OC(=O)CN=[N+]=[N-] + Cl (hydrogen chloride): chlorination of a saturated carbon, -126
CC(C)COC(=O)CN=[N+]=[N-] + O (water) = CC(C)CO + [N-]=[N+]=NCC(=O)O: hydrolysis of the C(=O)-O bond, 22
CC(C)COC(=O)CN=[N+]=[N-] + C#C (acetylene) = CC(C)COC(=O)Cn1ccnn1: addition of acetylene to the azide, -274
CC(C)COC(=O)CN=[N+]=[N-] + [H][H] (hydrogen) = CC(C)COC(=O)CN + N#N (nitrogen): reduction of the azide with hydrogen, -331
CP(C)C(=O)CC(=O)C(C)(C)C + [H][H] (hydrogen) = CP(C)C(=O)CC(O)C(C)(C)C: hydrogenation of the C=O bond, -74
CP(C)C(=O)CC(=O)C(C)(C)C + ClCl (chlorine) = CP(CCl)C(=O)CC(=O)C(C)(C)C + Cl (hydrogen chloride): chlorination of a saturated carbon, -114
CP(C)C(=O)CC(=O)C(C)(C)C + C (methane) = CC(=O)CC(=O)P(C)C + CC(C)C (isobutane): exchange of groups with methane, 11
CP(C)C(=O)CC(=O)C(C)(C)C + CO (methanol) = COC(O)(CC(=O)P(C)C)C(C)(C)C: addition of methanol to the carbonyl group, -42
CC(C)C(CO)C(=O)NCC(F)(F)F = C=C(C(=O)NCC(F)(F)F)C(C)C + O (water): loss of water, 39
CC(C)C(CO)C(=O)NCC(F)(F)F + ClCl (chlorine) = CC(C)C(Cl)(CO)C(=O)NCC(F)(F)F + Cl (hydrogen chloride): chlorination of a saturated carbon, -132
CC(C)C(CO)C(=O)NCC(F)(F)F + ClCl (chlorine) = CC(C)C(C(=O)NCC(F)(F)F)C(O)Cl + Cl (hydrogen chloride): chlorination of a saturated carbon, -148
CC(C)C(CO)C(=O)NCC(F)(F)F + C (methane) = CC(C)CC(=O)NCC(F)(F)F + CCO (ethanol): exchange of groups with methane, 23
CCC(O)C(=O)OCC(C)=O + O (water) = CCC(O)C(=O)OCC(C)(O)O: hydration of the carbonyl group, -30
CCC(O)C(=O)OCC(C)=O + ClCl (chlorine) = CC(=O)COC(=O)C(O)CCCl + Cl (hydrogen chloride): chlorination of a saturated carbon, -122
CCC(O)C(=O)OCC(C)=O + O (water) = CC(=O)CO + CCC(O)C(=O)O: hydrolysis of the C(=O)-O bond, 4
CCC(O)C(=O)OCC(C)=O + C (methane) = CC(=O)COC(=O)CO + CCC (propane): exchange of groups with methane, 28
CC(N)C1(B(O)O)CSC([N+](=O)[O-])C1 + ClCl (chlorine) = CC(N)C1(B(O)O)CSC(Cl)([N+](=O)[O-])C1 + Cl (hydrogen chloride): chlorination of a saturated carbon, -93
CC(N)C1(B(O)O)CSC([N+](=O)[O-])C1 + C (methane) = CC1(B(O)O)CSC([N+](=O)[O-])C1 + CCN (ethylamine): exchange of groups with methane, 46
CC(N)C1(B(O)O)CSC([N+](=O)[O-])C1 + OO (hydrogen peroxide) = CC(N)C1(B(O)O)CC([N+](=O)[O-])S(=O)C1 + O (water): oxidation of the sulfur atom with hydrogen peroxide, -202
CC(N)C1(B(O)O)CSC([N+](=O)[O-])C1 + 3 [H][H] (hydrogen) = CC(N)C1(B(O)O)CSC(N)C1 + 2 O (water): reduction of the nitro group with hydrogen, -413
O=[N+]([O-])c1cccc(C=CCF)c1 + ClCl (chlorine) = O=[N+]([O-])c1cccc(C=CC(F)Cl)c1 + Cl (hydrogen chloride): chlorination of a saturated carbon, -126
O=[N+]([O-])c1cccc(C=CCF)c1 + C (methane) = CC=Cc1cccc([N+](=O)[O-])c1 + CF (fluoromethane): exchange of groups with methane, 16
O=[N+]([O-])c1cccc(C=CCF)c1 + Cl (hydrogen chloride) = O=[N+]([O-])c1cccc(C(Cl)CCF)c1: addition of hydrogen chloride to the C=C bond, -54
O=[N+]([O-])c1cccc(C=CCF)c1 + BrBr (bromine) = O=[N+]([O-])c1cccc(C(Br)C(Br)CF)c1: addition of bromine to the C=C bond, -102
Cc1ccc(CN)o1 + ClCl (chlorine) = Cc1oc(CN)cc1Cl + Cl (hydrogen chloride): chlorination of the aromatic ring, -114
Cc1ccc(CN)o1 + C (methane) = CN (methylamine) + Cc1ccc(C)o1: exchange of groups with methane, 16
Cc1ccc(CN)o1 + ClCl (chlorine) = Cc1ccc(C(N)Cl)o1 + Cl (hydrogen chloride): chlorination of a saturated carbon, -138
Cc1ccc(CN)o1 + O[N+](=O)[O-] (nitric acid) = Cc1oc(CN)cc1[N+](=O)[O-] + O (water): nitration of the aromatic ring with nitric acid, -121
CC(C)(C)CC#CC[N+](=O)[O-] + C (methane) = CC#CCC(C)(C)C + C[N+](=O)[O-] (nitromethane): exchange of groups with methane, 1
CC(C)(C)CC#CC[N+](=O)[O-] + [H][H] (hydrogen) = CC(C)(C)CC=CC[N+](=O)[O-]: hydrogenation of the C#C bond to C=C, -171
CC(C)(C)CC#CC[N+](=O)[O-] + C (methane) = CC(C)C (isobutane) + CCC#CC[N+](=O)[O-]: exchange of groups with methane, 30
CC(C)(C)CC#CC[N+](=O)[O-] + ClCl (chlorine) = CC(C)(C)CC#CC(Cl)[N+](=O)[O-] + Cl (hydrogen chloride): chlorination of a saturated carbon, -93